# Calculated conformers (isolated molecules, atoms numbered as in the SMILES, hydrogens last, machine-learned potential, ±0.1 kcal/mol)

## C[Si](C)(C/C=C/[C@H]1CCCCCO1)C1(F)CCNCC1

conformer: shape, energy above the lowest (kcal/mol)
1: C1-Si2-C4-C5 52°; Si2-C4-C5-C6 -97°; C5-C6-C7-C8 -134°; C1-Si2-C14-F15 -169°; Si2 on C14 equatorial; F15 on C14 axial, 0.00
2: C1-Si2-C4-C5 178°; Si2-C4-C5-C6 -113°; C5-C6-C7-C8 -128°; C1-Si2-C14-F15 167°; Si2 on C14 equatorial; F15 on C14 axial, 0.34
3: C1-Si2-C4-C5 59°; Si2-C4-C5-C6 9°; C5-C6-C7-C8 -118°; C1-Si2-C14-F15 -37°; Si2 on C14 equatorial; F15 on C14 axial, 2.01
4: C1-Si2-C4-C5 -63°; Si2-C4-C5-C6 -107°; C5-C6-C7-C8 -119°; C1-Si2-C14-F15 57°; Si2 on C14 equatorial; F15 on C14 axial, 2.67
5: C1-Si2-C4-C5 -175°; Si2-C4-C5-C6 -113°; C5-C6-C7-C8 -126°; C1-Si2-C14-F15 -73°, 3.26

## C[Si](C)(C/C=C\[C@H]1CCCCCO1)C1(F)CCNCC1

1: C1-Si2-C4-C5 -160°; Si2-C4-C5-C6 -109°; C5-C6-C7-C8 142°; C1-Si2-C14-F15 58°; Si2 on C14 equatorial; F15 on C14 axial, 0.00
2: C1-Si2-C4-C5 -53°; Si2-C4-C5-C6 -104°; C5-C6-C7-C8 -159°; C1-Si2-C14-F15 -68°; Si2 on C14 equatorial; F15 on C14 axial, 2.04
3: C1-Si2-C4-C5 -40°; Si2-C4-C5-C6 -101°; C5-C6-C7-C8 -174°; C1-Si2-C14-F15 57°; Si2 on C14 equatorial; F15 on C14 axial, 3.03
4: C1-Si2-C4-C5 -57°; Si2-C4-C5-C6 120°; C5-C6-C7-C8 146°; C1-Si2-C14-F15 -62°; Si2 on C14 equatorial; F15 on C14 axial, 4.32
5: C1-Si2-C4-C5 56°; Si2-C4-C5-C6 143°; C5-C6-C7-C8 163°; C1-Si2-C14-F15 -173°; Si2 on C14 equatorial; F15 on C14 axial, 4.55

## COc1cccc(/C=C/CC(C)=O)c1

1: C1-O2-C3-C4 180°; C6-C7-C8-C9 169°; C8-C9-C10-C11 -114°; C9-C10-C11-C12 86°, 0.00
2: C1-O2-C3-C4 -1°; C6-C7-C8-C9 -10°; C8-C9-C10-C11 -115°; C9-C10-C11-C12 86°, 0.18
3: C1-O2-C3-C4 0°; C6-C7-C8-C9 5°; C8-C9-C10-C11 -113°; C9-C10-C11-C12 86°, 0.19
4: C1-O2-C3-C4 0°; C6-C7-C8-C9 10°; C8-C9-C10-C11 127°; C9-C10-C11-C12 -167°, 0.34
5: C1-O2-C3-C4 0°; C6-C7-C8-C9 -17°; C8-C9-C10-C11 -133°; C9-C10-C11-C12 166°, 0.36

## COc1cccc(/C=C\CC(C)=O)c1

1: C1-O2-C3-C4 -179°; C6-C7-C8-C9 -144°; C8-C9-C10-C11 -103°; C9-C10-C11-C12 -72°, 0.00
2: C1-O2-C3-C4 -179°; C6-C7-C8-C9 -134°; C8-C9-C10-C11 -102°; C9-C10-C11-C12 -162°, 1.00
3: C1-O2-C3-C4 0°; C6-C7-C8-C9 143°; C8-C9-C10-C11 -146°; C9-C10-C11-C12 171°, 1.62
4: C1-O2-C3-C4 0°; C6-C7-C8-C9 128°; C8-C9-C10-C11 -106°; C9-C10-C11-C12 85°, 1.97
5: C1-O2-C3-C4 -180°; C6-C7-C8-C9 -129°; C8-C9-C10-C11 108°; C9-C10-C11-C12 -85°, 1.98

## CNc1ccncc1C(=O)N[C@]1(S(N)(=O)=O)CCNO1

1: C1-N2-C3-C4 11°; C7-C8-C9-O10 -45°; C8-C9-N11-C12 162°; C9-N11-C12-S13 -52°; N11-C12-S13-N14 88°; hydrogen bond N2-H···O16 2.05 Å; hydrogen bond N14-H···O10 1.97 Å, 0.00
2: C1-N2-C3-C4 1°; C7-C8-C9-O10 -161°; C8-C9-N11-C12 175°; C9-N11-C12-S13 -177°; N11-C12-S13-N14 -67°; hydrogen bond N2-H···O10 1.90 Å; hydrogen bond N11-H···O15 2.28 Å; hydrogen bond N19-H···O10 2.22 Å, 1.35
3: C1-N2-C3-C4 12°; C7-C8-C9-O10 -45°; C8-C9-N11-C12 164°; C9-N11-C12-S13 -53°; N11-C12-S13-N14 87°; hydrogen bond N2-H···O16 2.07 Å; hydrogen bond N14-H···O10 1.94 Å, 1.97
4: C1-N2-C3-C4 -4°; C7-C8-C9-O10 162°; C8-C9-N11-C12 178°; C9-N11-C12-S13 86°; N11-C12-S13-N14 -55°; hydrogen bond N2-H···O10 1.89 Å, 2.20
5: C1-N2-C3-C4 7°; C7-C8-C9-O10 -32°; C8-C9-N11-C12 170°; C9-N11-C12-S13 176°; N11-C12-S13-N14 156°; hydrogen bond N11-H···O15 2.22 Å, 4.76

## O=C(OCc1ccccc1)OCC1CCC1

1: O1-C2-O3-C4 -5°; C2-O3-C4-C5 -81°; O3-C4-C5-C6 -77°; O1-C2-O11-C12 3°; C2-O11-C12-C13 81°, 0.00
2: O1-C2-O3-C4 4°; C2-O3-C4-C5 85°; O3-C4-C5-C6 -99°; O1-C2-O11-C12 1°; C2-O11-C12-C13 -178°, 0.06
3: O1-C2-O3-C4 4°; C2-O3-C4-C5 84°; O3-C4-C5-C6 79°; O1-C2-O11-C12 1°; C2-O11-C12-C13 -177°, 0.19
4: O1-C2-O3-C4 -5°; C2-O3-C4-C5 -83°; O3-C4-C5-C6 -82°; O1-C2-O11-C12 -2°; C2-O11-C12-C13 -100°, 0.37
5: O1-C2-O3-C4 -4°; C2-O3-C4-C5 -83°; O3-C4-C5-C6 98°; O1-C2-O11-C12 2°; C2-O11-C12-C13 82°, 0.42